Geometry of C#CC[C@@H](C=C)O/C=C\Br, C8H9BrO, calculated (isolated molecules, Å, at the energy minimum)

Rotational constants (GHz): 2.277, 0.357, 0.337

19
C8H9BrO
C -0.041 -3.358 -1.922
C 0.315 -2.585 -1.069
C 0.742 -1.622 -0.059
C 0.231 -0.213 -0.360
C -1.268 -0.144 -0.368
C -1.992 0.514 0.533
O 0.802 0.614 0.648
C 0.817 1.934 0.360
C 1.091 2.867 1.267
Br 1.431 2.449 3.063
H -0.349 -4.051 -2.665
H 0.376 -1.918 0.924
H 1.831 -1.590 -0.014
H 0.617 0.096 -1.338
H -1.747 -0.699 -1.165
H -1.529 1.066 1.339
H -3.071 0.511 0.480
H 0.609 2.216 -0.666
H 1.136 3.911 1.013